Bond dissociation enthalpies (computed, isolated molecules, 298.15 K, machine-learned potential, ±0.02 eV)

C=CC(C=O)CCO

bond: radicals formed | bond dissociation enthalpy (eV)
C-H: [CH]=CC(C=O)CCO + hydrogen atom, [H] | 4.842
C-H: C=[C]C(C=O)CCO + hydrogen atom, [H] | 4.701
O-H: C=CC(C=O)CC[O] + hydrogen atom, [H] | 4.550
C-H: C=CC([CH]CO)C=O + hydrogen atom, [H] | 4.336
C-H: C=CC(C=O)C[CH]O + hydrogen atom, [H] | 4.135
C-O: [CH2]CC(C=C)C=O + hydroxyl radical, [OH] | 4.110
C-H: C=CC([C]=O)CCO + hydrogen atom, [H] | 3.888
C-C: vinyl radical, [CH]=C + O=C[CH]CCO | 3.888
C-C: [CH2]C(C=C)C=O + [CH2]O | 3.802
C-H: C=C[C](C=O)CCO + hydrogen atom, [H] | 3.418
C-C: C=C[CH]C=O + [CH2]CO | 3.037
C-C: C=C[CH]CCO + formyl radical, [CH]=O | 2.998

C=CCC(C)C=O

C-H: [CH]=CCC(C)C=O + hydrogen atom, [H] | 4.818
C-H: C=[C]CC(C)C=O + hydrogen atom, [H] | 4.667
C-H: [CH2]C(C=O)CC=C + hydrogen atom, [H] | 4.421
C-C: vinyl radical, [CH]=C + [CH2]C(C)C=O | 4.361
C-H: C=CCC(C)[C]=O + hydrogen atom, [H] | 3.867
C-H: C=CC[C](C)C=O + hydrogen atom, [H] | 3.740
C-H: C=C[CH]C(C)C=O + hydrogen atom, [H] | 3.693
C-C: C=CC[CH]C + formyl radical, [CH]=O | 3.574
C-C: C=CC[CH]C=O + methyl radical, [CH3] | 3.476
C-C: allyl radical, [CH2]C=C + C[CH]C=O | 2.779